**Computed reaction enthalpies from bond strengths (gas phase, 298.15 K, bond dissociation enthalpies in kJ/mol, machine-learned potential, ±2 kJ/mol)**

C=CC[SiH2]C(=O)OC + S → COC(=O)S + C=CC[SiH3]: ΔH 17.9 kJ/mol
  broken: C-Si in C=CC[SiH2]C(=O)OC 357.1, S-H in S 380.5
  formed: C-S in COC(=O)S 331.8, Si-H in C=CC[SiH3] 387.9